# Calculated deprotonation enthalpies (gas phase, 298.15 K, ±0.5 kcal/mol)

## O=C(O)c1cncc(O)c1

| ion formed | atom | deprotonation enthalpy (kcal/mol) |
| --- | --- | --- |
| O=C([O-])c1cncc(O)c1 | O | 334.0 |
| O=C(O)c1cncc([O-])c1 | O | 336.1 |

## O=C(O)c1cncc([N+](=O)[O-])c1

| ion formed | atom | deprotonation enthalpy (kcal/mol) |
| --- | --- | --- |
| O=C([O-])c1cncc([N+](=O)[O-])c1 | O | 325.2 |

## O=Cc1cncc(C(=O)O)c1

| ion formed | atom | deprotonation enthalpy (kcal/mol) |
| --- | --- | --- |
| O=Cc1cncc(C(=O)[O-])c1 | O | 328.5 |